Bond dissociation enthalpies (calculated, isolated molecules, 298.15 K, some bonds left out, ±0.5 kcal/mol)

**COC(=O)COC(=O)C(O)[N+](=O)[O-]**

bond	radicals formed	bond dissociation enthalpy (kcal/mol)
O-H	COC(=O)COC(=O)C([O])[N+](=O)[O-] + [H]	112.2
C-O	COC(=O)C[O] + O=[C]C(O)[N+](=O)[O-]	104.1
C-O	C[O] + O=[C]COC(=O)C(O)[N+](=O)[O-]	101.7
C-H	[CH2]OC(=O)COC(=O)C(O)[N+](=O)[O-] + [H]	100.6
C-O	COC(=O)COC(=O)[CH][N+](=O)[O-] + [OH]	98.2
C-H	COC(=O)[CH]OC(=O)C(O)[N+](=O)[O-] + [H]	96.4
C-C	CO[C]=O + [CH2]OC(=O)C(O)[N+](=O)[O-]	92.1
C-O	[CH3] + [O]C(=O)COC(=O)C(O)[N+](=O)[O-]	91.8
C-H	COC(=O)COC(=O)[C](O)[N+](=O)[O-] + [H]	91.2
C-O	[CH2]C(=O)OC + [O]C(=O)C(O)[N+](=O)[O-]	88.2
C-C	COC(=O)CO[C]=O + O=[N+]([O-])[CH]O	77.8
C-N	COC(=O)COC(=O)[CH]O + O=[N+][O-]	43.6

**O=C(C=CC(O)c1ccc(Cl)cc1)C(F)(F)F**

bond	radicals formed	bond dissociation enthalpy (kcal/mol)
C-F	O=C(C=CC(O)c1ccc(Cl)cc1)[C](F)F + [F]	116.9
C-H	O=C(C=CC(O)c1c[c]c(Cl)cc1)C(F)(F)F + [H]	114.6
C-H	O=C(C=CC(O)c1[c]cc(Cl)cc1)C(F)(F)F + [H]	113.1
C-H	O=C(C=[C]C(O)c1ccc(Cl)cc1)C(F)(F)F + [H]	110.0
C-H	O=C([C]=CC(O)c1ccc(Cl)cc1)C(F)(F)F + [H]	109.8
O-H	[O]C(C=CC(=O)C(F)(F)F)c1ccc(Cl)cc1 + [H]	107.8
C-C	O=[C]C(F)(F)F + [CH]=CC(O)c1ccc(Cl)cc1	101.2
C-Cl	O=C(C=CC(O)c1cc[c]cc1)C(F)(F)F + [Cl]	96.9
C-C	[CH]=CC(=O)C(F)(F)F + O[CH]c1ccc(Cl)cc1	87.2
C-C	O=[C]C=CC(O)c1ccc(Cl)cc1 + F[C](F)F	84.5
C-O	O=C(C=C[CH]c1ccc(Cl)cc1)C(F)(F)F + [OH]	73.1
C-C	O=C(C=C[CH]O)C(F)(F)F + Clc1cc[c]cc1	71.8
C-H	O=C(C=C[C](O)c1ccc(Cl)cc1)C(F)(F)F + [H]	62.8

**O=S1(=O)CCC=C1C(F)(F)F**

bond	radicals formed	bond dissociation enthalpy (kcal/mol)
C-F	O=S1(=O)CCC=C1[C](F)F + [F]	115.4
C-H	O=S1(=O)CC[C]=C1C(F)(F)F + [H]	113.2
C-C	O=S1(=O)[C]=CCC1 + F[C](F)F	109.8
C-H	O=S1(=O)[CH]CC=C1C(F)(F)F + [H]	99.7
C-H	O=S1(=O)C[CH]C=C1C(F)(F)F + [H]	86.0

**COC(Cl)CCS(C)(=O)=O**

bond	radicals formed	bond dissociation enthalpy (kcal/mol)
C-H	[CH2]S(=O)(=O)CCC(Cl)OC + [H]	104.8
C-H	COC(Cl)C[CH]S(C)(=O)=O + [H]	101.1
C-H	[CH2]OC(Cl)CCS(C)(=O)=O + [H]	99.6
C-H	COC(Cl)[CH]CS(C)(=O)=O + [H]	98.8
C-H	CO[C](Cl)CCS(C)(=O)=O + [H]	96.4
C-C	[CH2]C(Cl)OC + [CH2]S(C)(=O)=O	93.8
C-O	C[O] + CS(=O)(=O)CC[CH]Cl	89.3
C-C	CO[CH]Cl + [CH2]CS(C)(=O)=O	89.0
C-O	[CH3] + CS(=O)(=O)CCC([O])Cl	85.8
C-Cl	CO[CH]CCS(C)(=O)=O + [Cl]	84.7
C-S	[CH2]CC(Cl)OC + C[S](=O)=O	72.7
C-S	COC(Cl)CC[S](=O)=O + [CH3]	72.1

**N#Cc1cnccc1CN**

bond	radicals formed	bond dissociation enthalpy (kcal/mol)
C-C	[C]#N + NCc1[c]cncc1	133.7
C-H	N#Cc1cnc[c]c1CN + [H]	113.7
C-H	N#Cc1[c]nccc1CN + [H]	108.6
C-H	N#Cc1cn[c]cc1CN + [H]	107.9
N-H	N#Cc1cnccc1C[NH] + [H]	101.8
C-C	N#Cc1[c]ccnc1 + [CH2]N	98.2
C-H	N#Cc1cnccc1[CH]N + [H]	77.3
C-N	[CH2]c1ccncc1C#N + [NH2]	73.9

**CSCC(=O)C=C(O)CCl**

bond	radicals formed	bond dissociation enthalpy (kcal/mol)
C-O	CSCC(=O)C=[C]CCl + [OH]	118.4
C-H	CSCC(=O)[C]=C(O)CCl + [H]	117.3
C-C	CSC[C]=O + [CH]=C(O)CCl	109.7
C-H	[CH2]SCC(=O)C=C(O)CCl + [H]	94.5
O-H	CSCC(=O)C=C([O])CCl + [H]	94.4
C-H	CSCC(=O)C=C(O)[CH]Cl + [H]	86.9
C-H	CS[CH]C(=O)C=C(O)CCl + [H]	83.3
C-C	[CH2]SC + O=[C]C=C(O)CCl	81.3
C-S	[CH3] + O=C(C=C(O)CCl)C[S]	75.4
C-Cl	[CH2]C(O)=CC(=O)CSC + [Cl]	70.2
C-S	C[S] + [CH2]C(=O)C=C(O)CCl	66.9

**NCCC(=O)Nc1cccc(S)c1**

bond	radicals formed	bond dissociation enthalpy (kcal/mol)
C-H	NCCC(=O)Nc1cc[c]c(S)c1 + [H]	113.9
C-H	NCCC(=O)Nc1[c]ccc(S)c1 + [H]	113.9
C-H	NCCC(=O)Nc1[c]c(S)ccc1 + [H]	112.9
C-H	NCCC(=O)Nc1c[c]cc(S)c1 + [H]	112.6
C-N	[NH]C(=O)CCN + Sc1c[c]ccc1	112.5
N-H	[NH]CCC(=O)Nc1cccc(S)c1 + [H]	101.2
N-H	NCCC(=O)[N]c1cccc(S)c1 + [H]	99.8
C-H	NC[CH]C(=O)Nc1cccc(S)c1 + [H]	95.7
C-H	N[CH]CC(=O)Nc1cccc(S)c1 + [H]	93.1
C-C	[CH2]CN + O=[C]Nc1cccc(S)c1	91.4
C-N	[NH2] + [CH2]CC(=O)Nc1cccc(S)c1	89.4
C-S	NCCC(=O)Nc1c[c]ccc1 + [SH]	88.0
C-N	NCC[C]=O + [NH]c1cccc(S)c1	86.4
C-C	[CH2]N + [CH2]C(=O)Nc1cccc(S)c1	82.0
S-H	NCCC(=O)Nc1cccc([S])c1 + [H]	80.3